Electron affinities of radicals, calculated (gas phase, 298.15 K, ±2 kJ/mol)

radical,anion,electron affinity (kJ/mol)
[O]C(=O)c1ccccn1,O=C([O-])c1ccccn1,342.0